Calculated enthalpies of homolysis (gas phase, 298.15 K, machine-learned potential, ±0.03 eV):

N=CC1CC1

| bond | radicals formed | enthalpy of homolysis (eV) |
| --- | --- | --- |
| N-H | [N]=CC1CC1 + [H] (hydrogen atom) | 3.935 |
| C-H | N=[C]C1CC1 + [H] (hydrogen atom) | 4.150 |
| C-C | [CH]=N + [CH]1CC1 | 4.329 |
| C-H | N=C[C]1CC1 + [H] (hydrogen atom) | 4.364 |
| C-H | N=CC1[CH]C1 + [H] (hydrogen atom) | 4.726 |

C#Cc1cccc2cc([N+](=O)[O-])[nH]c12

| bond | radicals formed | enthalpy of homolysis (eV) |
| --- | --- | --- |
| C-N | C#Cc1cccc2c[c][nH]c12 + O=[N+][O-] | 3.418 |
| N-H | C#Cc1cccc2c1[N]C([N+](=O)[O-])=C2 + [H] (hydrogen atom) | 4.222 |
| C-H | C#Cc1c[c]cc2cc([N+](=O)[O-])[nH]c12 + [H] (hydrogen atom) | 4.925 |
| C-H | C#Cc1cc[c]c2cc([N+](=O)[O-])[nH]c12 + [H] (hydrogen atom) | 4.944 |
| C-H | C#Cc1[c]ccc2cc([N+](=O)[O-])[nH]c12 + [H] (hydrogen atom) | 4.964 |
| C-H | C#Cc1cccc2[c]c([N+](=O)[O-])[nH]c12 + [H] (hydrogen atom) | 5.293 |
| C-H | [C]#Cc1cccc2cc([N+](=O)[O-])[nH]c12 + [H] (hydrogen atom) | 5.604 |
| C-C | [C]#C + O=[N+]([O-])c1cc2ccc[c]c2[nH]1 | 6.175 |

COC(NC(=O)c1ccccc1)C(C)C

| bond | radicals formed | enthalpy of homolysis (eV) |
| --- | --- | --- |
| C-O | [CH3] (methyl radical) + CC(C)C([O])NC(=O)c1ccccc1 | 3.641 |
| C-O | C[O] (methoxy radical) + CC(C)[CH]NC(=O)c1ccccc1 | 3.677 |
| C-C | CO[CH]NC(=O)c1ccccc1 + C[CH]C (isopropyl radical) | 3.698 |
| C-C | C[CH]C(NC(=O)c1ccccc1)OC + [CH3] (methyl radical) | 3.880 |
| C-N | CO[CH]C(C)C + [NH]C(=O)c1ccccc1 | 4.153 |
| C-H | [CH2]OC(NC(=O)c1ccccc1)C(C)C + [H] (hydrogen atom) | 4.198 |
| C-N | COC([NH])C(C)C + O=[C]c1ccccc1 | 4.238 |
| C-H | CO[C](NC(=O)c1ccccc1)C(C)C + [H] (hydrogen atom) | 4.240 |
| C-H | COC(NC(=O)c1ccccc1)[C](C)C + [H] (hydrogen atom) | 4.256 |
| C-C | COC(N[C]=O)C(C)C + [c]1ccccc1 (phenyl radical) | 4.373 |
| C-H | [CH2]C(C)C(NC(=O)c1ccccc1)OC + [H] (hydrogen atom) | 4.420 |
| N-H | COC([N]C(=O)c1ccccc1)C(C)C + [H] (hydrogen atom) | 4.631 |
| C-H | COC(NC(=O)c1[c]cccc1)C(C)C + [H] (hydrogen atom) | 4.797 |
| C-H | COC(NC(=O)c1c[c]ccc1)C(C)C + [H] (hydrogen atom) | 4.890 |
| C-H | COC(NC(=O)c1cc[c]cc1)C(C)C + [H] (hydrogen atom) | 4.894 |